## Bond dissociation enthalpies (computed, gas phase, 298.15 K, ±0.6 kcal/mol)

### CN(C)c1cc(C=O)nc(C(=O)O)n1

{"bond": "C-N", "radicals_formed": "[CH3] (methyl radical) + C[N]c1cc(C=O)nc(C(=O)O)n1", "bond_dissociation_enthalpy_kcal_per_mol": 83.5}
{"bond": "C-N", "radicals_formed": "C[N]C + O=Cc1c[c]nc(C(=O)O)n1", "bond_dissociation_enthalpy_kcal_per_mol": 104.8}
{"bond": "C-C", "radicals_formed": "CN(C)c1c[c]nc(C(=O)O)n1 + [CH]=O (formyl radical)", "bond_dissociation_enthalpy_kcal_per_mol": 93.7}
{"bond": "C-C", "radicals_formed": "CN(C)c1cc(C=O)n[c]n1 + O=[C]O", "bond_dissociation_enthalpy_kcal_per_mol": 99.5}
{"bond": "C-O", "radicals_formed": "CN(C)c1cc(C=O)nc([C]=O)n1 + [OH] (hydroxyl radical)", "bond_dissociation_enthalpy_kcal_per_mol": 110.6}
{"bond": "C-H", "radicals_formed": "[CH2]N(C)c1cc(C=O)nc(C(=O)O)n1 + [H] (hydrogen atom)", "bond_dissociation_enthalpy_kcal_per_mol": 91.9}
{"bond": "C-H", "radicals_formed": "CN(C)c1[c]c(C=O)nc(C(=O)O)n1 + [H] (hydrogen atom)", "bond_dissociation_enthalpy_kcal_per_mol": 114.9}
{"bond": "C-H", "radicals_formed": "CN(C)c1cc([C]=O)nc(C(=O)O)n1 + [H] (hydrogen atom)", "bond_dissociation_enthalpy_kcal_per_mol": 93.6}
{"bond": "O-H", "radicals_formed": "CN(C)c1cc(C=O)nc(C([O])=O)n1 + [H] (hydrogen atom)", "bond_dissociation_enthalpy_kcal_per_mol": 110.7}

### CN(C)c1cc(C=O)nc(C(F)(F)F)n1

{"bond": "C-N", "radicals_formed": "[CH3] (methyl radical) + C[N]c1cc(C=O)nc(C(F)(F)F)n1", "bond_dissociation_enthalpy_kcal_per_mol": 82.4}
{"bond": "C-N", "radicals_formed": "C[N]C + O=Cc1c[c]nc(C(F)(F)F)n1", "bond_dissociation_enthalpy_kcal_per_mol": 103.9}
{"bond": "C-C", "radicals_formed": "CN(C)c1c[c]nc(C(F)(F)F)n1 + [CH]=O (formyl radical)", "bond_dissociation_enthalpy_kcal_per_mol": 93.8}
{"bond": "C-C", "radicals_formed": "CN(C)c1cc(C=O)n[c]n1 + F[C](F)F", "bond_dissociation_enthalpy_kcal_per_mol": 103.6}
{"bond": "C-F", "radicals_formed": "CN(C)c1cc(C=O)nc([C](F)F)n1 + [F] (fluorine atom)", "bond_dissociation_enthalpy_kcal_per_mol": 118.8}
{"bond": "C-H", "radicals_formed": "[CH2]N(C)c1cc(C=O)nc(C(F)(F)F)n1 + [H] (hydrogen atom)", "bond_dissociation_enthalpy_kcal_per_mol": 91.9}
{"bond": "C-H", "radicals_formed": "CN(C)c1[c]c(C=O)nc(C(F)(F)F)n1 + [H] (hydrogen atom)", "bond_dissociation_enthalpy_kcal_per_mol": 114.8}
{"bond": "C-H", "radicals_formed": "CN(C)c1cc([C]=O)nc(C(F)(F)F)n1 + [H] (hydrogen atom)", "bond_dissociation_enthalpy_kcal_per_mol": 94.0}